**Computed geometry of CS(=O)(=O)[C@H]1CC[C@H](c2ccc(N)cc2)CC1, C13H19NO2S (isolated molecules, Å, at the energy minimum)**

36
C13H19NO2S
C 1.4599 -2.8742 -3.9837
S 2.0811 -2.8738 -2.3274
O 3.4961 -2.6423 -2.4032
O 1.5848 -4.0515 -1.6720
C 1.3360 -1.4426 -1.5607
C -0.1853 -1.5369 -1.5174
C -0.7724 -0.3285 -0.7922
C -0.1998 -0.1804 0.6193
C -0.8002 0.9900 1.3557
C -1.5134 0.8035 2.5375
C -2.0700 1.8723 3.2298
C -1.9282 3.1737 2.7510
N -2.4312 4.2616 3.4721
C -1.2131 3.3736 1.5684
C -0.6620 2.2980 0.8869
C 1.3271 -0.0996 0.5539
C 1.9259 -1.3086 -0.1567
H 0.3940 -3.0781 -3.9805
H 1.6877 -1.9218 -4.4546
H 1.9958 -3.6766 -4.4854
H 1.6549 -0.5951 -2.1750
H -0.4597 -2.4564 -0.9960
H -0.5993 -1.5968 -2.5250
H -1.8584 -0.4182 -0.7417
H -0.5564 0.5800 -1.3627
H -0.4582 -1.0878 1.1766
H -1.6381 -0.1988 2.9279
H -2.6134 1.6966 4.1493
H -2.6312 5.0700 2.9069
H -3.2132 4.0336 4.0632
H -1.0844 4.3784 1.1865
H -0.1132 2.4894 -0.0266
H 1.6158 0.8154 0.0275
H 1.7352 -0.0242 1.5626
H 1.6968 -2.2182 0.4040
H 3.0100 -1.2260 -0.2183

Rotational constants (GHz): 1.610, 0.150, 0.150